Isomers, computed (isolated molecules, 298.15 K, ±0.01 eV):

C11H15FN5OPSi

isomer	enthalpy above the lowest of these (eV)
C[P@](c1nc2nc(C#N)nc([Si](C)(C)C)c2o1)[C@@H](N)F	0.043
C[P@](c1nc2nc(C#N)nc([Si](C)(C)C)c2o1)[C@H](N)F	0.000

C9H13NO2

isomer	enthalpy above the lowest of these (eV)
C=CC/C=C\C(=O)CNC(C)=O	0.083
C=CC/C=C/C(=O)CNC(C)=O	0.000

C6H7NOS

isomer	enthalpy above the lowest of these (eV)
N#C[C@H]1CC[C@H](S)C1=O	0.004
N#C[C@H]1CC[C@@H](S)C1=O	0.000

C13H19NOS

isomer	enthalpy above the lowest of these (eV)
C=C[C@H]1CCC[C@]23[C@H](C(N)=O)C[C@@H]2SC[C@@H]13	1.124
C=C[C@H]1CCC[C@]23[C@@H](C[C@@H]2C(N)=O)SC[C@H]13	1.104
C=C[C@H]1CCC[C@]23[C@@H](C[C@H]2C(N)=O)SC[C@H]13	1.040
C=C[C@H]1CCC[C@]23[C@@H](C[C@H]2C(N)=O)SC[C@@H]13	0.000